# Isomers (computed, gas phase, 298.15 K)

## C4H9NO (±0.3 kcal/mol)

isomer	ΔH relative to the lowest isomer listed (kcal/mol)
C/C(O)=C/CN	0.0
CC/C(O)=C/N	0.4
C=C(O)CCN	2.7
C/C(N)=C/CO	2.7

## C4H7F3O2Si (±0.5 kcal/mol)

isomer	ΔH relative to the lowest isomer listed (kcal/mol)
O=C(O)[C@@H]([SiH3])CC(F)(F)F	0.0
C=C[SiH2]OCOC(F)(F)F	6.1
O/C(=C\[SiH3])COC(F)(F)F	29.5
O/C(=C\OC(F)(F)F)C[SiH3]	29.9
FC(F)(F)O/C=C/OC[SiH3]	51.6

## C4H4F3N3O (±0.5 kcal/mol)

isomer	ΔH relative to the lowest isomer listed (kcal/mol)
FC(F)(F)OCc1ncn[nH]1	0.0
Nc1cc(OC(F)(F)F)[nH]n1	7.1
OCc1ncnn1C(F)(F)F	8.4
Nc1oc(NC(F)F)nc1F	11.0
OCn1ncc(C(F)(F)F)n1	17.9
OCn1cc(C(F)(F)F)nn1	21.2
ONc1[nH]cnc1C(F)(F)F	30.8
COC(F)(F)n1nncc1F	42.7

## C11H9NO3 (±0.2 kcal/mol)

isomer	ΔH relative to the lowest isomer listed (kcal/mol)
O=C/C=C/C=C/c1ccc([N+](=O)[O-])cc1	0.0
O=C/C=C\C=C\c1ccc([N+](=O)[O-])cc1	2.3
O=C/C=C/C=C\c1ccc([N+](=O)[O-])cc1	2.7
O=C/C=C\C=C/c1ccc([N+](=O)[O-])cc1	5.5

## C3H8BN3O2 (±0.4 kcal/mol)

isomer	ΔH relative to the lowest isomer listed (kcal/mol)
N#CC(N)(N)CB(O)O	0.0
N#C[C@@](N)(CN)B(O)O	3.0

## C9H9NO2 (±0.5 kcal/mol)

isomer	ΔH relative to the lowest isomer listed (kcal/mol)
CC(=O)/N=C/Oc1ccccc1	0.0
C=COC(=O)Cc1ccncc1	4.2
O=CC(C=O)Cc1ccncc1	10.4
C=NC(=O)COc1ccccc1	16.3
CC(=O)O/N=C/c1ccccc1	19.7
C=NOC(=O)Cc1ccccc1	27.7
C=CCC(=O)/N=C/c1ccco1	28.0
C#CCNC(=O)Cc1ccco1	38.9
C#CCN(C=O)Cc1ccco1	48.3
O=CC[C@@H](N=O)c1ccccc1	49.2
C[C@@H](OO)c1ccc(C#N)cc1	54.2
C#CC[C@@H](Cc1ccco1)N=O	97.3